## Computed geometry (isolated molecules, Å, at the energy minimum)

### C#C[C@@H]1CSCC[C@](N)(N(C)C)[C@@H]1OC, C11H20N2OS

Rotational constants (GHz): 0.619, 0.519, 0.439

35
C#C[C@@H]1CSCC[C@](N)(N(C)C)[C@@H]1OC C11H20N2OS
H -0.6130 2.0069 2.4866
C -1.4848 -0.2088 -1.3439
C 2.0303 1.4049 0.1364
H 2.5425 -0.2768 -0.9447
H -1.1372 0.3415 2.7738
H 0.3472 1.5650 -1.9125
H -0.9692 -1.7049 1.5575
H 1.9451 1.3268 -2.5884
C 1.1279 0.8260 -2.0705
S 0.5917 -0.4536 -3.2256
H 2.0645 -2.8318 0.3795
O 1.1575 -1.1502 1.1789
C -0.5301 0.9849 2.1198
H -1.4643 0.8259 -1.6770
H -2.7611 1.5811 -0.2638
N -1.4347 -1.4961 0.6847
C 2.2647 -2.0220 1.0873
H 0.6787 -1.5926 -0.7416
N -0.9961 0.9654 0.7368
C 1.6346 0.2930 -0.7277
H 3.1723 -1.4962 0.7827
H -2.4141 -1.3255 0.8719
H -2.5359 -0.4729 -1.2128
C -0.9304 -1.0988 -2.4422
H -2.4011 2.3988 1.2465
H 2.7522 3.1583 1.3794
C -2.3755 1.4358 0.7403
H -0.7505 -2.1058 -2.0694
H 0.5041 0.6777 2.1888
H 2.4197 -2.4405 2.0777
C 2.4278 2.3381 0.7882
H -3.0585 0.7646 1.2848
C 0.6734 -0.7209 -0.0828
C -0.8192 -0.3301 0.0495
H -1.6586 -1.1674 -3.2481

### C#C[C@@H]1CSCC[C@](N)(N(C)C)[C@H]1OC, C11H20N2OS

Rotational constants (GHz): 0.584, 0.517, 0.450

35
C#C[C@@H]1CSCC[C@](N)(N(C)C)[C@H]1OC C11H20N2OS
O -1.7525 0.8905 -1.0286
H -3.1107 1.7968 0.2662
C 2.7434 -0.7275 -0.6384
C -1.2740 0.7814 2.3681
H 3.2099 0.0730 -1.2279
S -1.3662 -2.7291 0.3219
H -0.0020 1.4098 -2.2565
H -0.1961 -3.3625 -1.5819
C -0.7404 0.6560 -0.0582
H -3.3290 2.0699 -1.4732
C -0.0269 -2.5540 -0.8696
H 2.5203 -1.5613 -1.2993
C -2.5931 1.9719 -0.6803
H -1.1300 2.0802 4.2219
C 1.9263 0.8178 0.9547
N 1.5510 -0.2840 0.0726
H 1.4503 0.7247 -2.4835
N 0.8317 1.0971 -1.7742
H -1.3794 -1.7777 2.4595
H 0.1868 -1.5178 1.6806
H 0.7290 -1.3516 -2.4495
H 0.9111 -2.7548 -0.3551
H -2.0174 2.8979 -0.5955
H 3.4741 -1.0698 0.0925
H -0.3772 1.6302 0.2785
H 2.7955 0.5041 1.5310
C -1.3644 -0.0692 1.1764
H 2.1826 1.7274 0.4001
H -2.4240 -0.1670 0.9291
H -0.9460 -1.0270 -2.0725
C -0.8894 -1.4845 1.5318
C 0.0243 -1.2335 -1.6219
C 0.4441 0.0267 -0.8358
C -1.1948 1.4720 3.3541
H 1.1332 1.0438 1.6627

### C#C[C@@H]1CSSC[C@H]([C@@H](OC2CCCC2)S(=O)(=O)NC(F)(F)F)C1, C14H20F3NO3S3

Rotational constants (GHz): 0.223, 0.142, 0.119

44
C#C[C@@H]1CSSC[C@H]([C@@H](OC2CCCC2)S(=O)(=O)NC(F)(F)F)C1 C14H20F3NO3S3
C 2.6368 -1.8113 1.8360
H 2.7234 -2.2940 -0.8937
C -0.2210 3.8940 -1.1275
H -1.9693 2.6842 -1.0355
H 0.7460 3.9078 -1.6331
C -3.1043 -2.8919 -0.7201
C -1.1734 2.4234 -4.1094
S -1.8226 -1.7532 1.3730
H -1.4432 1.0459 2.4404
H 2.9938 0.3094 2.0159
F -1.9421 -3.0422 -1.3483
H 0.9953 -2.7703 0.7396
C 3.4307 -0.5431 1.4988
C -0.5871 -0.7261 0.5105
C -0.3065 1.3219 -0.8695
C -1.0481 0.7275 0.3399
C -0.8515 1.4981 1.6452
H -1.2536 2.3557 -5.1658
H 3.2491 -2.7021 1.6868
H 1.5557 -1.0329 -1.2387
H 2.9566 0.6422 -0.2715
H 0.1942 1.4837 1.9434
O -2.4372 -1.0453 2.4477
H -0.5144 -1.2147 -0.4664
F -3.4278 -4.0659 -0.1849
H -0.8031 4.7446 -1.4760
H 0.7334 1.5249 -0.6050
H -2.1142 0.7063 0.0962
S -1.3788 3.2323 1.5992
N -3.0240 -1.8305 0.2098
H -0.2960 0.5693 -1.6581
C -1.0950 2.4996 -2.9084
F -4.0427 -2.5975 -1.6172
H 4.2296 -0.5249 -0.5484
C 3.2849 -0.3677 -0.0318
O 0.6025 -0.7898 1.2185
H 4.4702 -0.6166 1.8107
C 1.5263 -1.8224 0.8047
S 0.1816 4.1012 0.6338
O -1.2572 -3.0460 1.5593
H 2.2472 -1.8296 2.8513
C -0.9641 2.5956 -1.4522
H -3.9187 -1.5394 0.5785
C 2.2384 -1.4101 -0.4774

### C#C[C@@H]1CSSC[C@H]([C@H](OC2CCCC2)S(=O)(=O)NC(F)(F)F)C1, C14H20F3NO3S3

Rotational constants (GHz): 0.250, 0.135, 0.116

44
C#C[C@@H]1CSSC[C@H]([C@H](OC2CCCC2)S(=O)(=O)NC(F)(F)F)C1 C14H20F3NO3S3
H -2.3343 -0.1228 0.4499
C 2.5586 -2.3568 -0.7102
H 4.4177 -1.3209 -0.1354
H 3.6762 -0.1382 -2.1318
C -1.1344 1.6961 3.7355
S -3.4685 -1.4584 2.5418
C 3.0451 -0.0274 -1.2482
H 0.2305 3.0762 -2.2000
C 3.3518 -1.1230 -0.2222
H 2.0282 -2.8279 0.1157
O 0.8061 0.1226 -0.5320
S -1.2172 1.7432 -1.0952
H -0.8636 -0.5039 -1.5859
O -2.5611 1.5684 -1.5329
C 1.5832 -1.8320 -1.7869
S -1.9555 -2.7067 2.0186
C -1.2847 -0.4112 0.5460
C 1.6100 -0.3140 -1.6459
H -1.7550 -2.3181 -0.3504
H 1.9406 -2.0836 -2.7861
C -2.5875 -0.2264 3.5409
C -0.6014 2.3866 4.5680
H 0.5783 -2.2436 -1.6984
C -0.6833 2.0457 -3.7246
H 2.9927 -0.8103 0.7568
H -0.1186 -0.5361 2.3750
C -1.7683 0.8073 2.7579
C -0.5676 0.0890 -0.7148
H -2.4486 1.4073 2.1467
H -0.0118 1.0099 1.5642
O -0.8743 2.6594 -0.0591
H -0.1353 3.0097 5.2901
H -3.3646 0.2816 4.1140
H -0.2082 -2.2879 0.5197
N -0.2801 2.2251 -2.3848
F -1.0144 0.7751 -3.9386
H 3.1662 0.9820 -0.8607
F -1.7134 2.7984 -4.0975
H -1.9472 -0.7653 4.2379
F 0.3414 2.3601 -4.5177
C -1.2418 -1.9354 0.5321
C -0.6975 0.2097 1.8275
H 3.2181 -3.1128 -1.1320
H 1.2934 0.2091 -2.5470

### C#C[C@@H]1Cc2cc(O)cnc2C1, C10H9NO

Rotational constants (GHz): 3.141, 0.510, 0.447

21
C#C[C@@H]1Cc2cc(O)cnc2C1 C10H9NO
H -4.1435 -2.2554 -2.6110
H -0.2910 -2.0205 -0.6539
H -2.1212 1.4450 -0.1132
C 1.9913 -0.2337 0.4094
H -2.2196 -0.1384 0.6569
N 0.0894 1.4911 1.5818
H -1.0569 0.5547 -2.0567
C -0.0252 -1.0396 -1.0543
C -1.6038 0.4977 0.0173
C 0.6747 -0.2185 -0.0092
C -0.2279 0.6544 0.6029
H 3.7266 1.2942 2.5650
C 1.3653 1.4764 1.9831
H 0.5598 -1.1961 -1.9587
C -2.4182 -1.0053 -1.8367
H 1.6328 2.1647 2.7784
C 2.3362 0.6438 1.4336
C -3.3345 -1.6731 -2.2467
H 2.7416 -0.8815 -0.0225
O 3.6321 0.6536 1.8565
C -1.3079 -0.2135 -1.3218

### C#C[C@@H]1Cc2ccccc2C[C@@H]1[C@@H](C)n1nnnc1CO, C16H18N4O

Rotational constants (GHz): 0.669, 0.188, 0.177

39
C#C[C@@H]1Cc2ccccc2C[C@@H]1[C@@H](C)n1nnnc1CO C16H18N4O
H 0.6492 -0.9245 -3.2259
C 3.5930 -0.3434 -0.6652
N 2.5036 0.8532 -2.1249
H 4.9858 -1.5255 0.3490
C -2.0835 1.3893 0.7498
H 1.2877 -1.6122 -0.3180
H 1.3491 1.2986 0.4817
C 0.8464 -1.6353 -2.4252
C 0.5012 -0.8977 2.6347
C 3.9159 -1.3452 0.3943
C -0.6713 1.9094 0.8317
C -4.7323 0.5091 0.5863
C -3.7107 -0.2178 -0.0046
C 0.3734 0.8187 0.5883
C -1.3077 -0.6405 -0.5693
H -0.5031 2.3748 1.8025
H 2.6877 -0.8106 1.8226
H -2.8790 3.0279 1.8771
C 0.4490 -0.1131 1.7184
O 3.6412 -0.8744 1.6967
H -5.2197 2.2608 1.7356
H 0.5390 -1.5681 3.4586
H 3.4012 -2.2883 0.1906
N 2.3983 -0.1704 -1.2596
C 0.0295 0.0777 -0.7154
H -0.0143 -2.2895 -2.3097
H -1.6594 -0.9742 -1.5456
C -3.1177 2.1154 1.3452
C 1.1357 -0.8953 -1.1275
C -2.3820 0.2085 0.0682
H -1.1644 -1.5401 0.0393
N 3.7229 1.2764 -2.0485
H -0.5215 2.6840 0.0752
H -5.7538 0.1626 0.5182
H -0.0486 0.8385 -1.4969
H 1.7032 -2.2440 -2.7089
C -4.4332 1.6859 1.2678
N 4.4293 0.5526 -1.1511
H -3.9400 -1.1336 -0.5354